Computed bond dissociation enthalpies (isolated molecules, 298.15 K, some bonds left out, ±0.02 eV)

**CC(C)(C)C(N)C(=O)OCCO**

bond	radicals formed	bond dissociation enthalpy (eV)
C-C	tert-butyl radical, C[C](C)C + N[CH]C(=O)OCCO	2.920
C-H	CC(C)(C)[C](N)C(=O)OCCO + hydrogen atom, [H]	3.481
C-N	CC(C)(C)[CH]C(=O)OCCO + amino radical, [NH2]	3.496
C-C	methyl radical, [CH3] + C[C](C)C(N)C(=O)OCCO	3.741
C-C	CC(C)(C)[CH]N + O=[C]OCCO	3.761
C-C	[CH2]OC(=O)C(N)C(C)(C)C + [CH2]O	3.792
C-H	CC(C)(C)C(N)C(=O)OC[CH]O + hydrogen atom, [H]	3.999
C-O	[CH2]COC(=O)C(N)C(C)(C)C + hydroxyl radical, [OH]	4.149
C-H	CC(C)(C)C(N)C(=O)O[CH]CO + hydrogen atom, [H]	4.296
C-O	CC(C)(C)C(N)[C]=O + [O]CCO	4.301
N-H	CC(C)(C)C([NH])C(=O)OCCO + hydrogen atom, [H]	4.378
C-H	[CH2]C(C)(C)C(N)C(=O)OCCO + hydrogen atom, [H]	4.432
O-H	CC(C)(C)C(N)C(=O)OCC[O] + hydrogen atom, [H]	4.627

**CC(C)(C)C(N)C(=O)OCCc1ccccc1**

bond	radicals formed	bond dissociation enthalpy (eV)
C-C	tert-butyl radical, C[C](C)C + N[CH]C(=O)OCCc1ccccc1	2.950
C-C	[CH2]OC(=O)C(N)C(C)(C)C + benzyl radical, [CH2]c1ccccc1	3.415
C-H	CC(C)(C)[C](N)C(=O)OCCc1ccccc1 + hydrogen atom, [H]	3.521
C-N	CC(C)(C)[CH]C(=O)OCCc1ccccc1 + amino radical, [NH2]	3.540
C-C	methyl radical, [CH3] + C[C](C)C(N)C(=O)OCCc1ccccc1	3.754
C-C	CC(C)(C)[CH]N + O=[C]OCCc1ccccc1	3.780
C-H	CC(C)(C)C(N)C(=O)OC[CH]c1ccccc1 + hydrogen atom, [H]	3.857
C-H	CC(C)(C)C(N)C(=O)O[CH]Cc1ccccc1 + hydrogen atom, [H]	4.260
C-O	CC(C)(C)C(N)[C]=O + [O]CCc1ccccc1	4.346
N-H	CC(C)(C)C([NH])C(=O)OCCc1ccccc1 + hydrogen atom, [H]	4.369
C-H	[CH2]C(C)(C)C(N)C(=O)OCCc1ccccc1 + hydrogen atom, [H]	4.439
C-C	[CH2]COC(=O)C(N)C(C)(C)C + phenyl radical, [c]1ccccc1	4.539
C-H	CC(C)(C)C(N)C(=O)OCCc1[c]cccc1 + hydrogen atom, [H]	4.871
C-H	CC(C)(C)C(N)C(=O)OCCc1c[c]ccc1 + hydrogen atom, [H]	4.882
C-H	CC(C)(C)C(N)C(=O)OCCc1cc[c]cc1 + hydrogen atom, [H]	4.898

**CC(C)(C)C(N)C(=O)OCCl**

bond	radicals formed	bond dissociation enthalpy (eV)
C-C	tert-butyl radical, C[C](C)C + N[CH]C(=O)OCCl	2.948
C-H	CC(C)(C)[C](N)C(=O)OCCl + hydrogen atom, [H]	3.477
C-N	CC(C)(C)[CH]C(=O)OCCl + amino radical, [NH2]	3.548
C-Cl	[CH2]OC(=O)C(N)C(C)(C)C + chlorine atom, [Cl]	3.582
C-C	methyl radical, [CH3] + C[C](C)C(N)C(=O)OCCl	3.740
C-C	CC(C)(C)[CH]N + O=[C]OCCl	3.795
C-O	CC(C)(C)C(N)[C]=O + [O]CCl	4.153
C-H	CC(C)(C)C(N)C(=O)O[CH]Cl + hydrogen atom, [H]	4.278
N-H	CC(C)(C)C([NH])C(=O)OCCl + hydrogen atom, [H]	4.383
C-H	[CH2]C(C)(C)C(N)C(=O)OCCl + hydrogen atom, [H]	4.429